## Torsional profiles, computed (gas phase, the rest relaxed at each angle, atoms numbered as in the SMILES, hydrogens last, ±0.4 kJ/mol)

### CC#CCC=N

| C3-C4-C5-N6 angle (degrees) | torsional energy (kJ/mol) |
| --- | --- |
| -150 | 1.3 |
| -120 | 0.3 |
| -90 | 6.3 |
| -60 | 13.1 |
| -30 | 10.0 |
| 0 | 6.4 |
| 30 | 10.0 |
| 60 | 13.1 |
| 90 | 6.3 |
| 120 | 0.3 |
| 150 | 1.3 |
| 180 | 4.0 |

### S[C@@H]1C=CC2=CC=C[C@@H]21

| H10-S1-C2-C3 angle (degrees) | torsional energy (kJ/mol) |
| --- | --- |
| -150 | 7.0 |
| -120 | 11.0 |
| -90 | 8.2 |
| -60 | 4.6 |
| -30 | 6.7 |
| 0 | 8.0 |
| 30 | 3.5 |
| 60 | 0.0 |
| 90 | 3.7 |
| 120 | 7.7 |
| 150 | 6.4 |
| 180 | 4.0 |

### COc1cccnc1

| C1-O2-C3-C4 angle (degrees) | torsional energy (kJ/mol) |
| --- | --- |
| -150 | 4.9 |
| -120 | 11.6 |
| -90 | 12.4 |
| -60 | 11.1 |
| -30 | 4.5 |
| 0 | 0.1 |
| 30 | 4.5 |
| 60 | 11.1 |
| 90 | 12.4 |
| 120 | 11.6 |
| 150 | 4.9 |
| 180 | 0.0 |